# Computed vibrations (isolated molecules, harmonic)

## C=CO[C@H](/C=C\[Si](C)(C)C)CC#N, C10H17NOSi

Harmonic vibrations (cm^-1): 44, 57, 63, 92, 102, 124, 136, 161, 170, 174, 183, 206, 219, 239, 242, 249, 294, 338, 370, 389, 449, 522, 572, 589, 629, 675, 684, 701, 707, 710, 733, 783, 790, 838, 864, 870, 874, 890, 929, 989, 991, 1018, 1031, 1065, 1118, 1196, 1235, 1261, 1289, 1290, 1297, 1306, 1345, 1355, 1380, 1406, 1446, 1458, 1461, 1464, 1472, 1476, 1478, 1482, 1663, 1680, 2301, 3025, 3025, 3027, 3069, 3083, 3089, 3101, 3108, 3109, 3111, 3121, 3122, 3123, 3126, 3182, 3210, 3278
Zero-point energy: 155.1 kcal/mol
Entropy at 298.15 K (vibrations below 60 cm^-1 counted as 60): 545.8 J/(mol K)
Rotational constants (GHz): 0.837, 0.552, 0.392

## C=CO[C@H](/C=C/[Si](C)(C)C)CC(C)=O, C11H20O2Si

Harmonic vibrations (cm^-1): 18, 41, 52, 56, 65, 85, 104, 150, 153, 161, 166, 171, 176, 185, 198, 208, 224, 252, 279, 303, 363, 390, 457, 480, 542, 556, 624, 630, 677, 702, 703, 711, 736, 750, 784, 793, 820, 836, 839, 865, 866, 888, 944, 985, 992, 1011, 1018, 1076, 1108, 1129, 1189, 1231, 1243, 1269, 1288, 1288, 1296, 1301, 1322, 1354, 1369, 1387, 1394, 1448, 1457, 1458, 1460, 1462, 1470, 1471, 1476, 1479, 1490, 1663, 1678, 1776, 3027, 3027, 3028, 3028, 3042, 3047, 3078, 3108, 3110, 3111, 3113, 3113, 3114, 3114, 3118, 3135, 3164, 3182, 3207, 3278
Zero-point energy: 179.0 kcal/mol
Entropy at 298.15 K (vibrations below 60 cm^-1 counted as 60): 595.3 J/(mol K)
Rotational constants (GHz): 0.939, 0.272, 0.239

## C=CO[C@H](/C=C\[Si](C)(C)C)CC(C)=O, C11H20O2Si

Harmonic vibrations (cm^-1): 30, 34, 49, 71, 77, 107, 116, 149, 154, 164, 167, 185, 204, 208, 213, 222, 236, 243, 282, 368, 378, 402, 454, 514, 553, 588, 629, 633, 681, 688, 700, 707, 712, 716, 778, 782, 822, 842, 856, 865, 869, 880, 955, 974, 990, 1012, 1016, 1052, 1086, 1113, 1184, 1227, 1234, 1255, 1289, 1291, 1295, 1300, 1350, 1361, 1375, 1396, 1399, 1448, 1460, 1461, 1462, 1469, 1472, 1474, 1476, 1483, 1488, 1648, 1682, 1772, 3020, 3025, 3026, 3040, 3043, 3069, 3101, 3103, 3105, 3109, 3110, 3111, 3112, 3115, 3130, 3134, 3165, 3183, 3206, 3283
Zero-point energy: 179.4 kcal/mol
Entropy at 298.15 K (vibrations below 60 cm^-1 counted as 60): 581.5 J/(mol K)
Rotational constants (GHz): 0.808, 0.393, 0.321

## C=CO[C@H](/C=C/[Si](C)(C)C)[S@](C)=O, C9H18O2SSi

Harmonic vibrations (cm^-1): 19, 45, 50, 68, 82, 98, 146, 151, 158, 170, 175, 180, 190, 202, 203, 223, 257, 266, 292, 307, 331, 366, 408, 566, 589, 646, 677, 693, 702, 703, 706, 728, 746, 782, 811, 845, 858, 866, 869, 884, 925, 947, 982, 984, 999, 1022, 1102, 1109, 1218, 1227, 1240, 1288, 1289, 1296, 1325, 1327, 1356, 1357, 1442, 1458, 1458, 1460, 1461, 1470, 1470, 1470, 1478, 1658, 1681, 3020, 3027, 3028, 3029, 3046, 3109, 3110, 3111, 3113, 3114, 3115, 3118, 3154, 3162, 3163, 3178, 3212, 3274
Zero-point energy: 158.2 kcal/mol
Entropy at 298.15 K (vibrations below 60 cm^-1 counted as 60): 579.1 J/(mol K)
Rotational constants (GHz): 0.867, 0.335, 0.274